## Calculated reaction thermochemistry (gas phase, 298.15 K, ±0.8 kcal/mol)

reaction: type, ΔH (kcal/mol), Gibbs energy of reaction (kcal/mol)
- CC(C)(C)c1nc([N+](=O)[O-])c(Cl)[nH]1 + Cl ⇌ CC(C)(C)c1nc([N+](=O)[O-])c[nH]1 + ClCl: reverse of the chlorination of the aromatic ring, 22.9, 22.5
- CC + CC(C)c1nc([N+](=O)[O-])c[nH]1 ⇌ CC(C)(C)c1nc([N+](=O)[O-])c[nH]1 + C: reverse of the exchange of groups with methane, -5.3, -3.7
- CC(C)(C)c1nc([N+](=O)[O-])c([N+](=O)[O-])[nH]1 + O ⇌ CC(C)(C)c1nc([N+](=O)[O-])c[nH]1 + O[N+](=O)[O-]: reverse of the nitration of the aromatic ring with nitric acid, 19.2, 17.8
- CC(C)(C)c1nc(N)c[nH]1 + 2 O ⇌ CC(C)(C)c1nc([N+](=O)[O-])c[nH]1 + 3 [H][H]: reverse of the reduction of the nitro group with hydrogen, 110.0, 107.0
- CC(C)(CCl)c1nc([N+](=O)[O-])c[nH]1 + Cl ⇌ CC(C)(C)c1nc([N+](=O)[O-])c[nH]1 + ClCl: reverse of the chlorination of a saturated carbon, 29.1, 28.3
- CC + CC(C)c1ncc[nH]1 ⇌ CC(C)(C)c1ncc[nH]1 + C: reverse of the exchange of groups with methane, -4.8, -3.4
- CC(C)(C)c1ncc([N+](=O)[O-])[nH]1 + O ⇌ CC(C)(C)c1ncc[nH]1 + O[N+](=O)[O-]: reverse of the nitration of the aromatic ring with nitric acid, 29.3, 27.8
- CC(C)(C)c1ncc(Cl)[nH]1 + Cl ⇌ CC(C)(C)c1ncc[nH]1 + ClCl: reverse of the chlorination of the aromatic ring, 26.3, 25.9
- CC(C)(C)c1nc(Cl)c[nH]1 + Cl ⇌ CC(C)(C)c1ncc[nH]1 + ClCl: reverse of the chlorination of the aromatic ring, 28.1, 27.5
- CC(C)(CCl)c1ncc[nH]1 + Cl ⇌ CC(C)(C)c1ncc[nH]1 + ClCl: reverse of the chlorination of a saturated carbon, 29.6, 28.8
- CC(C)(C)c1nc([N+](=O)[O-])c[nH]1 + O ⇌ CC(C)(C)c1ncc[nH]1 + O[N+](=O)[O-]: reverse of the nitration of the aromatic ring with nitric acid, 29.6, 28.1
- CC(C)c1c[nH]c(-c2ccc(Cl)cc2)n1 + Cl ⇌ CC(C)c1c[nH]c(-c2ccccc2)n1 + ClCl: reverse of the chlorination of the aromatic ring, 29.3, 29.0
- CC(C)(Cl)c1c[nH]c(-c2ccccc2)n1 + Cl ⇌ CC(C)c1c[nH]c(-c2ccccc2)n1 + ClCl: reverse of the chlorination of a saturated carbon, 33.0, 32.0
- CCC + Cc1c[nH]c(-c2ccccc2)n1 ⇌ CC(C)c1c[nH]c(-c2ccccc2)n1 + C: reverse of the exchange of groups with methane, -4.3, -2.0
- CC(C)c1c[nH]c(-c2ccc([N+](=O)[O-])cc2)n1 + O ⇌ CC(C)c1c[nH]c(-c2ccccc2)n1 + O[N+](=O)[O-]: reverse of the nitration of the aromatic ring with nitric acid, 30.7, 29.4
- CC(C)c1nc(-c2ccccc2)[nH]c1[N+](=O)[O-] + O ⇌ CC(C)c1c[nH]c(-c2ccccc2)n1 + O[N+](=O)[O-]: reverse of the nitration of the aromatic ring with nitric acid, 30.1, 28.6
- CC + CCc1c[nH]c(-c2ccccc2)n1 ⇌ CC(C)c1c[nH]c(-c2ccccc2)n1 + C: reverse of the exchange of groups with methane, -4.4, -3.0
- CC(C)c1c[nH]c(-c2ccccc2Cl)n1 + Cl ⇌ CC(C)c1c[nH]c(-c2ccccc2)n1 + ClCl: reverse of the chlorination of the aromatic ring, 29.2, 28.2
- CC(CCl)c1c[nH]c(-c2ccccc2)n1 + Cl ⇌ CC(C)c1c[nH]c(-c2ccccc2)n1 + ClCl: reverse of the chlorination of a saturated carbon, 29.4, 28.8